Relaxed molecules, calculated positions (Å). Atoms in no particular order

atom	x (Å)	y (Å)	z (Å)
C1	1.684	0.476	1.034
H2	0.193	1.304	-0.947
H3	1.965	-1.124	-0.233
C4	0.655	0.358	-1.231
C5	-1.418	-0.901	-0.539
H6	0.073	-1.580	-1.916
H7	-0.930	-1.299	0.349
H8	-2.180	-1.612	-0.858
C9	0.015	0.344	3.308
F10	-0.869	0.760	2.400
H11	-1.920	0.025	-0.253
H12	2.715	1.829	2.275
H13	-0.438	0.055	-3.723
C14	-1.138	-0.122	-2.905
O15	1.140	1.082	3.309
C16	-0.425	-0.638	-1.663
H17	-1.649	0.818	-2.689
H18	-1.887	-0.836	-3.250
F19	0.245	-0.947	3.078
F20	-0.535	0.461	4.505
C21	1.495	-0.153	-0.096
H22	1.310	0.557	-2.084
C23	1.898	1.141	2.135

SMILES: CC(C)CC=C=COC(F)(F)F

atom	x (Å)	y (Å)	z (Å)
C1	3.248	4.194	-0.403
C2	-0.877	-0.305	0.193
H3	1.223	-0.327	-0.345
C4	0.403	0.325	-0.069
C5	0.555	1.658	0.028
H6	-2.979	-2.590	-1.916
H7	5.114	3.189	-0.992
P8	-2.634	-2.174	0.447
S9	3.256	1.650	-0.671
H10	-1.926	-3.828	-1.199
H11	3.570	5.222	-0.379
C12	1.773	2.399	-0.209
H13	-0.302	2.262	0.309
H14	-1.700	0.366	0.470
H15	-1.842	-3.030	2.573
H16	-3.686	-3.866	-0.921
H17	-1.321	-4.076	1.233
N18	-1.034	-1.573	0.104
H19	-3.003	-4.128	1.822
C20	1.930	3.762	-0.107
C21	4.071	3.152	-0.726
C22	-2.816	-3.219	-1.043
C23	-2.145	-3.483	1.630
H24	1.121	4.420	0.172

SMILES: CP(C)/N=C/C=C/c1cccs1

atom	x (Å)	y (Å)	z (Å)
N1	-1.213	0.618	-5.686
H2	1.926	0.498	-1.007
C3	-1.403	-0.108	-0.916
C4	0.210	-0.108	0.994
C5	1.679	-0.881	2.757
C6	-1.696	0.037	-2.263
C7	-0.672	0.369	1.966
C8	0.635	0.496	-2.709
C9	-0.381	0.227	3.317
C10	1.390	-0.734	1.405
H11	2.070	-1.131	0.665
H12	-1.576	0.878	1.662
C13	0.915	0.351	-1.360
C14	-0.973	0.492	-4.560
H15	1.420	0.741	-3.410
H16	-2.193	-0.365	-0.224
C17	-0.675	0.339	-3.166
H18	1.020	-0.512	4.767
H19	-1.068	0.612	4.057
C20	0.795	-0.400	3.716
H21	2.590	-1.376	3.059
H22	-2.706	-0.090	-2.622
C23	-0.096	0.046	-0.444

SMILES: N#Cc1ccc(-c2ccccc2)cc1

atom	x (Å)	y (Å)	z (Å)
H1	1.854	1.552	1.851
Si2	0.652	0.896	-0.219
H3	-2.597	-3.059	-1.010
C4	2.001	-0.154	-0.959
H5	2.051	2.767	0.594
H6	-3.358	-1.703	0.875
C7	-0.285	1.804	-1.549
N8	-0.879	-4.117	2.157
C9	-1.403	-3.429	1.383
Si10	-2.207	-2.280	0.166
H11	0.376	2.459	-2.118
H12	-0.056	-0.814	1.463
H13	1.575	-0.909	-1.621
H14	2.696	0.450	-1.543
C15	-0.561	-0.246	0.675
H16	-1.363	0.328	1.151
H17	0.545	2.682	1.500
H18	-0.739	1.098	-2.245
O19	-1.130	-1.160	-0.290
H20	-1.080	2.418	-1.124
H21	2.571	-0.668	-0.185
C22	1.337	2.082	1.050

SMILES: C[Si](C)(C)CO[SiH2]C#N

atom	x (Å)	y (Å)	z (Å)
N1	0.679	-0.056	-0.206
H2	-2.495	2.945	0.142
C3	-0.570	0.292	0.242
H4	1.282	0.702	-0.482
H5	2.281	-1.854	2.207
H6	-2.747	1.352	0.858
C7	-3.192	1.480	-1.190
C8	1.820	-0.960	1.788
H9	0.981	-0.677	2.420
C10	-3.823	1.167	-2.168
C11	1.346	-1.220	0.365
H12	-0.557	1.884	-1.017
O13	-1.253	-0.429	0.943
H14	2.561	-0.158	1.799
H15	2.135	-1.825	-1.555
C16	2.492	-1.616	-0.548
C17	-2.390	1.874	-0.027
H18	-4.388	0.877	-3.019
H19	0.598	-2.012	0.382
N20	-0.983	1.552	-0.168
H21	2.993	-2.503	-0.164
H22	3.233	-0.815	-0.603

SMILES: C#CCNC(=O)NC(C)C

atom	x (Å)	y (Å)	z (Å)
C1	1.512	1.230	0.524
C2	0.176	2.212	-1.276
O3	-0.854	1.260	0.639
H4	-0.323	-2.999	1.135
H5	0.986	-0.171	-1.755
N6	2.494	1.303	1.131
C7	-0.589	-2.019	0.739
C8	0.531	-1.510	-0.142
H9	0.767	-2.314	-0.841
H10	-1.438	-1.467	2.430
H11	1.423	-1.358	0.469
H12	-1.514	-2.114	0.164
H13	-0.926	0.476	1.219
H14	-1.332	2.761	-0.332
O15	-0.841	3.052	-1.116
O16	0.970	2.294	-2.167
O17	-0.781	-1.109	1.829
H18	-0.739	-0.344	-1.459
C19	0.242	1.079	-0.221
C20	0.235	-0.261	-0.970

SMILES: N#C[C@](O)(CCCO)C(=O)O

atom	x (Å)	y (Å)	z (Å)
H1	-1.179	-0.464	3.130
H2	1.475	-1.464	0.760
C3	-0.300	-0.270	1.159
H4	0.769	-1.704	2.354
H5	-0.367	-0.038	-3.489
O6	0.408	-1.540	-1.707
H7	-2.115	-1.247	1.854
H8	-0.005	-2.413	0.931
C9	0.532	0.937	1.598
C10	-0.882	-0.084	-0.255
N11	1.075	1.968	-1.661
N12	-0.807	0.263	-2.627
H13	-0.033	1.864	1.484
H14	0.207	2.256	-2.076
C15	1.264	0.656	-1.439
H16	-2.141	0.513	2.018
C17	-1.508	-0.373	2.095
C18	-0.006	-0.207	-1.512
H19	-1.376	0.890	-0.290
O20	2.341	0.150	-1.164
H21	1.352	-1.556	-1.490
H22	1.873	2.577	-1.667
C23	0.534	-1.541	1.301
H24	-1.713	-0.188	-2.593
H25	1.460	1.024	1.035
H26	-1.658	-0.844	-0.400
H27	0.798	0.831	2.650

SMILES: CC(C)(C)C[C@](N)(O)C(N)=O

atom	x (Å)	y (Å)	z (Å)
H1	2.216	-0.160	-0.873
C2	0.561	0.203	-2.156
C3	1.414	-0.201	5.110
C4	-1.007	0.028	0.117
H5	-2.683	0.365	-1.166
H6	-3.041	1.635	-3.046
H7	2.247	-2.003	0.995
H8	1.796	-0.329	6.092
H9	1.159	0.272	-3.053
H10	-1.638	-0.075	0.988
H11	2.594	-1.337	2.603
C12	1.143	-0.041	-0.925
C13	1.014	-0.342	1.556
C14	2.314	-1.088	1.583
C15	-2.697	0.782	-3.633
C16	-1.609	0.270	-1.114
O17	-1.300	0.603	-3.507
H18	3.115	-0.482	1.155
H19	-2.879	0.970	-4.686
H20	-3.241	-0.113	-3.325
C21	0.448	0.133	2.685
C22	-0.821	0.367	-2.258
C23	0.983	-0.059	3.989
C24	0.374	-0.115	0.245
H25	-0.461	0.718	2.625

SMILES: C#C/C=C(\C)c1ccc(OC)cc1